Proton affinities of C#Cc1cc(OC(C)=O)n[nH]1, computed (gas phase, 298.15 K, ±2 kJ/mol)

ion formed                  atom  proton affinity (kJ/mol)
C#Cc1cc(OC(C)=O)[nH+][nH]1  N     910
C#Cc1cc(OC(C)=[OH+])n[nH]1  O     871